# Computed conformers (gas phase, atoms numbered as in the SMILES, hydrogens last, machine-learned potential, ±0.004 eV)

## O=C1OC[C@H](c2ccncc2)[C@@H]1c1ccncc1

{"conformer": "1", "shape": "C4-C5-C6-C7 -31°; C5-C12-C13-C14 87°", "delta_e_ev": 0.000}
{"conformer": "2", "shape": "C4-C5-C6-C7 -43°; C5-C12-C13-C14 -89°", "delta_e_ev": 0.028}
{"conformer": "3", "shape": "C4-C5-C6-C7 -81°; C5-C12-C13-C14 -156°", "delta_e_ev": 0.073}
{"conformer": "4", "shape": "C4-C5-C6-C7 -160°; C5-C12-C13-C14 163°", "delta_e_ev": 0.127}

## N=C(Cc1ccccc1)OCN

{"conformer": "1", "shape": "N1-C2-C3-C4 1°; C2-C3-C4-C5 -86°; N1-C2-O10-C11 0°; C2-O10-C11-N12 180°; O10-C11-N12-H23 -60°", "delta_e_ev": 0.000}
{"conformer": "2", "shape": "N1-C2-C3-C4 -106°; C2-C3-C4-C5 -82°; N1-C2-O10-C11 4°; C2-O10-C11-N12 177°; O10-C11-N12-H23 -60°", "delta_e_ev": 0.059}
{"conformer": "3", "shape": "N1-C2-C3-C4 104°; C2-C3-C4-C5 105°; N1-C2-O10-C11 -12°; C2-O10-C11-N12 -72°; O10-C11-N12-H23 63°", "delta_e_ev": 0.137}
{"conformer": "4", "shape": "N1-C2-C3-C4 -106°; C2-C3-C4-C5 -101°; N1-C2-O10-C11 3°; C2-O10-C11-N12 176°; O10-C11-N12-H23 -60°", "delta_e_ev": 0.153}

## Cc1ccc([C@H]2N[C@H]2CCl)cc1

{"conformer": "1", "shape": "C4-C5-C6-N7 -168°; N7-C8-C9-Cl10 160°", "delta_e_ev": 0.000}
{"conformer": "2", "shape": "C4-C5-C6-N7 -168°; N7-C8-C9-Cl10 -85°", "delta_e_ev": 0.022}
{"conformer": "3", "shape": "C4-C5-C6-N7 -148°; N7-C8-C9-Cl10 165°", "delta_e_ev": 0.099}
{"conformer": "4", "shape": "C4-C5-C6-N7 -158°; N7-C8-C9-Cl10 -73°", "delta_e_ev": 0.123}
{"conformer": "5", "shape": "C4-C5-C6-N7 38°; N7-C8-C9-Cl10 16°", "delta_e_ev": 0.216}

## FC(F)(F)Oc1oncc1C#Cc1ccncn1

{"conformer": "1", "shape": "F1-C2-O5-C6 -64°; C2-O5-C6-O7 -176°", "delta_e_ev": 0.000}
{"conformer": "2", "shape": "F1-C2-O5-C6 -49°; C2-O5-C6-O7 -67°", "delta_e_ev": 0.002}
{"conformer": "3", "shape": "F1-C2-O5-C6 -166°; C2-O5-C6-O7 -46°", "delta_e_ev": 0.002}
{"conformer": "4", "shape": "F1-C2-O5-C6 -179°; C2-O5-C6-O7 -2°", "delta_e_ev": 0.010}

## CC(=O)O[C@H](Cc1ccncc1)C(C)=O

{"conformer": "1", "shape": "C1-C2-O4-C5 179°; C2-O4-C5-C6 -162°; O4-C5-C6-C7 -65°; C5-C6-C7-C8 -93°; O4-C5-C13-C14 10°", "delta_e_ev": 0.000}
{"conformer": "2", "shape": "C1-C2-O4-C5 -177°; C2-O4-C5-C6 -180°; O4-C5-C6-C7 179°; C5-C6-C7-C8 -79°; O4-C5-C13-C14 -138°", "delta_e_ev": 0.002}
{"conformer": "3", "shape": "C1-C2-O4-C5 178°; C2-O4-C5-C6 -79°; O4-C5-C6-C7 -53°; C5-C6-C7-C8 -84°; O4-C5-C13-C14 -5°", "delta_e_ev": 0.011}
{"conformer": "4", "shape": "C1-C2-O4-C5 -177°; C2-O4-C5-C6 -177°; O4-C5-C6-C7 65°; C5-C6-C7-C8 -87°; O4-C5-C13-C14 -149°", "delta_e_ev": 0.024}

## S/C=C/Br

{"conformer": "1", "shape": "H5-S1-C2-C3 0°", "delta_e_ev": 0.000}
{"conformer": "2", "shape": "H5-S1-C2-C3 180°", "delta_e_ev": 0.018}